Computed enthalpies of homolysis (isolated molecules, 298.15 K, ±0.5 kcal/mol):

COC(=N)CSC

bond	radicals formed	enthalpy of homolysis (kcal/mol)
C-O	C[O] (methoxy radical) + CSC[C]=N	99.5
N-H	COC(=[N])CSC + [H] (hydrogen atom)	99.5
C-H	[CH2]OC(=N)CSC + [H] (hydrogen atom)	99.3
C-H	[CH2]SCC(=N)OC + [H] (hydrogen atom)	94.8
C-H	COC(=N)[CH]SC + [H] (hydrogen atom)	88.0
C-C	CO[C]=N + [CH2]SC	87.4
C-O	[CH3] (methyl radical) + CSCC(=N)[O]	81.3
C-S	COC(=N)C[S] + [CH3] (methyl radical)	74.5
C-S	[CH2]C(=N)OC + C[S]	67.6

Cc1nscc1C(C)C

bond	radicals formed	enthalpy of homolysis (kcal/mol)
C-H	Cc1ns[c]c1C(C)C + [H] (hydrogen atom)	116.1
C-C	Cc1[c]csn1 + C[CH]C (isopropyl radical)	103.8
C-C	[CH3] (methyl radical) + CC(C)c1[c]nsc1	102.3
C-H	[CH2]C(C)c1csnc1C + [H] (hydrogen atom)	101.2
C-H	[CH2]c1nscc1C(C)C + [H] (hydrogen atom)	91.7
C-H	C[C](C)c1csnc1C + [H] (hydrogen atom)	89.0
C-C	C[CH]c1csnc1C + [CH3] (methyl radical)	76.1

CC(C)C#[N+][O-]

bond	radicals formed	enthalpy of homolysis (kcal/mol)
C-H	[CH2]C(C)C#[N+][O-] + [H] (hydrogen atom)	103.2
C-C	C[CH]C (isopropyl radical) + [C]#[N+][O-]	95.0
C-H	C[C](C)C#[N+][O-] + [H] (hydrogen atom)	84.9
C-C	[CH3] (methyl radical) + C[CH]C#[N+][O-]	76.1

C=C(C(F)F)C1CO1

bond	radicals formed	enthalpy of homolysis (kcal/mol)
C-H	[CH]=C(C(F)F)C1CO1 + [H] (hydrogen atom)	113.8
C-C	C=[C]C(F)F + [CH]1CO1	108.2
C-F	C=C([CH]F)C1CO1 + [F] (fluorine atom)	105.6
C-H	C=C(C(F)F)C1[CH]O1 + [H] (hydrogen atom)	104.2
C-C	C=[C]C1CO1 + F[CH]F	102.6
C-H	C=C([C]1CO1)C(F)F + [H] (hydrogen atom)	94.3
C-H	C=C([C](F)F)C1CO1 + [H] (hydrogen atom)	91.7

CC(CO)CCBr

bond	radicals formed	enthalpy of homolysis (kcal/mol)
O-H	CC(C[O])CCBr + [H] (hydrogen atom)	104.9
C-H	[CH2]C(CO)CCBr + [H] (hydrogen atom)	102.1
C-H	CC(CO)C[CH]Br + [H] (hydrogen atom)	98.5
C-H	C[C](CO)CCBr + [H] (hydrogen atom)	98.0
C-H	CC([CH]CBr)CO + [H] (hydrogen atom)	96.6
C-H	CC([CH]O)CCBr + [H] (hydrogen atom)	95.4
C-O	[CH2]C(C)CCBr + [OH] (hydroxyl radical)	94.8
C-C	[CH2]C(C)CO + [CH2]Br	90.1
C-C	[CH3] (methyl radical) + OC[CH]CCBr	89.2
C-C	C[CH]CO + [CH2]CBr	86.6
C-C	C[CH]CCBr + [CH2]O	85.7
C-Br	[CH2]CC(C)CO + [Br] (bromine atom)	72.1

CCC(Br)C(C)(C)C

bond	radicals formed	enthalpy of homolysis (kcal/mol)
C-H	[CH2]CC(Br)C(C)(C)C + [H] (hydrogen atom)	101.7
C-H	[CH2]C(C)(C)C(Br)CC + [H] (hydrogen atom)	101.5
C-H	CC[C](Br)C(C)(C)C + [H] (hydrogen atom)	97.2
C-H	C[CH]C(Br)C(C)(C)C + [H] (hydrogen atom)	94.7
C-C	[CH2]C (ethyl radical) + CC(C)(C)[CH]Br	87.1
C-C	[CH3] (methyl radical) + [CH2]C(Br)C(C)(C)C	86.7
C-C	CC[CH]Br + C[C](C)C (tert-butyl radical)	84.9
C-C	CCC(Br)[C](C)C + [CH3] (methyl radical)	81.6
C-Br	CC[CH]C(C)(C)C + [Br] (bromine atom)	71.2

O=[N+]([O-])C1COC(S)C1

bond	radicals formed	enthalpy of homolysis (kcal/mol)
C-H	O=[N+]([O-])C1[CH]C(S)OC1 + [H] (hydrogen atom)	98.9
C-H	O=[N+]([O-])[C]1COC(S)C1 + [H] (hydrogen atom)	95.0
C-H	O=[N+]([O-])C1CO[C](S)C1 + [H] (hydrogen atom)	93.8
C-H	O=[N+]([O-])C1[CH]OC(S)C1 + [H] (hydrogen atom)	93.7
S-H	O=[N+]([O-])C1COC([S])C1 + [H] (hydrogen atom)	88.3
C-S	O=[N+]([O-])C1C[CH]OC1 + [SH] (sulfanyl radical)	71.9
C-N	O=[N+][O-] + SC1C[CH]CO1	59.4